Bond dissociation enthalpy by substituent, calculated (isolated molecules, 298.15 K, machine-learned potential, ±0.02 eV)

substituent: molecule | product | bond dissociation enthalpy (eV)
- acetyl: C#CCC(CC=O)C(C)=O | C#C[CH]C(CC=O)C(C)=O + [H] | 3.849
- H: C#CCCCC=O | C#C[CH]CCC=O + [H] | 3.889
- methyl: C#CCC(C)CC=O | C#C[CH]C(C)CC=O + [H] | 3.904
- difluoromethyl: C#CCC(CC=O)C(F)F | C#C[CH]C(CC=O)C(F)F + [H] | 3.915
- cyanomethyl: C#CCC(CC#N)CC=O | C#C[CH]C(CC#N)CC=O + [H] | 3.916
- trifluoromethoxy: C#CCC(CC=O)OC(F)(F)F | C#C[CH]C(CC=O)OC(F)(F)F + [H] | 3.917
- hydroxy: C#CCC(O)CC=O | C#C[CH]C(O)CC=O + [H] | 3.931
- cyclopropyl: C#CCC(CC=O)C1CC1 | C#C[CH]C(CC=O)C1CC1 + [H] | 3.950

- 2-furyl: O=C(Cc1cccs1)NCc1ccco1 | [NH]C(=O)Cc1cccs1 + [CH2]c1ccco1 | 3.536
- silyl: O=C(Cc1cccs1)NC[SiH3] | [NH]C(=O)Cc1cccs1 + [CH2][SiH3] | 3.990
- acetamido: CC(=O)NCNC(=O)Cc1cccs1 | [CH2]NC(C)=O + [NH]C(=O)Cc1cccs1 | 4.130
- H: CNC(=O)Cc1cccs1 | [CH3] + [NH]C(=O)Cc1cccs1 | 4.171
- trifluoromethyl: O=C(Cc1cccs1)NCC(F)(F)F | [NH]C(=O)Cc1cccs1 + [CH2]C(F)(F)F | 4.283
- fluoromethyl: O=C(Cc1cccs1)NCCF | [NH]C(=O)Cc1cccs1 + [CH2]CF | 4.291

- dimethylphosphino: C#CCC=C=CCP(C)C | C#CC[C]=C=CCP(C)C + [H] | 3.868
- formyl: C#CCC=C=CCC=O | C#CC[C]=C=CCC=O + [H] | 3.895
- H: C#CCC=C=CC | C#CC[C]=C=CC + [H] | 3.895
- cyclopropyl: C#CCC=C=CCC1CC1 | C#CC[C]=C=CCC1CC1 + [H] | 3.904
- 4-methoxyphenyl: C#CCC=C=CCc1ccc(OC)cc1 | C#CC[C]=C=CCc1ccc(OC)cc1 + [H] | 3.906
- cyanomethyl: C#CCC=C=CCCC#N | C#CC[C]=C=CCCC#N + [H] | 3.940